Conformers, calculated (gas phase, atoms numbered as in the SMILES, hydrogens last, ±0.1 kcal/mol)

C#CC/C(O)=C/OC:

{"conformer": "1", "shape": "C2-C3-C4-O5 -178°; C3-C4-O5-H12 -179°; C4-C6-O7-C8 148°", "energy_above_the_lowest_kcal_per_mol": 0.00}
{"conformer": "2", "shape": "C2-C3-C4-O5 -65°; C3-C4-O5-H12 -180°; C4-C6-O7-C8 142°", "energy_above_the_lowest_kcal_per_mol": 1.25}

C#CC/C(O)=C\OC:

{"conformer": "1", "shape": "C2-C3-C4-O5 -47°; C3-C4-O5-H12 36°; C4-C6-O7-C8 -145°", "energy_above_the_lowest_kcal_per_mol": 0.00}
{"conformer": "2", "shape": "C2-C3-C4-O5 67°; C3-C4-O5-H12 -177°; C4-C6-O7-C8 128°", "energy_above_the_lowest_kcal_per_mol": 1.81}
{"conformer": "3", "shape": "C2-C3-C4-O5 -64°; C3-C4-O5-H12 178°; C4-C6-O7-C8 -130°", "energy_above_the_lowest_kcal_per_mol": 1.82}

C#CC/C(O)=C/S(C)(=O)=O:

{"conformer": "1", "shape": "C2-C3-C4-O5 -178°; C3-C4-O5-H14 -177°; C4-C6-S7-C8 111°; hydrogen bond O5-H···O10 1.73 Å", "energy_above_the_lowest_kcal_per_mol": 0.00}
{"conformer": "2", "shape": "C2-C3-C4-O5 68°; C3-C4-O5-H14 177°; C4-C6-S7-C8 -108°; hydrogen bond O5-H···O9 1.74 Å", "energy_above_the_lowest_kcal_per_mol": 1.72}
{"conformer": "3", "shape": "C2-C3-C4-O5 -66°; C3-C4-O5-H14 176°; C4-C6-S7-C8 -109°; hydrogen bond O5-H···O9 1.74 Å", "energy_above_the_lowest_kcal_per_mol": 2.08}